**Reaction thermochemistry (calculated, isolated molecules, 298.15 K, ±0.6 kcal/mol)**

{"reaction": "N#Cc1ccc(Br)cn1 + Cl = N#Cc1ccc(Cl)cn1 + Br", "reaction_enthalpy_kcal_per_mol": 1.1}
{"reaction": "N#Cc1ccc(Br)cn1 + O = NC(=O)c1ccc(Br)cn1", "reaction_enthalpy_kcal_per_mol": -25.2}
{"reaction": "N#Cc1ccc(Br)cn1 + ClCl = N#Cc1ncc(Br)cc1Cl + Cl", "reaction_enthalpy_kcal_per_mol": -26.1}
{"reaction": "N#Cc1ccc(Br)cn1 + ClCl = N#Cc1ccc(Br)c(Cl)n1 + Cl", "reaction_enthalpy_kcal_per_mol": -27.7}